**Conformers (computed, isolated molecules, atoms numbered as in the SMILES, hydrogens last, ±0.4 kJ/mol)**

C#CC[N@]1C[C@@H]1N

{"conformer": "1", "shape": "C2-C3-N4-C5 150°; C5-C6-N7-H14 -161°", "energy_above_the_lowest_kj_per_mol": 0.0}
{"conformer": "2", "shape": "C2-C3-N4-C5 13°; C5-C6-N7-H14 -29°", "energy_above_the_lowest_kj_per_mol": 2.4}
{"conformer": "3", "shape": "C2-C3-N4-C5 -81°; C5-C6-N7-H14 -173°", "energy_above_the_lowest_kj_per_mol": 2.5}
{"conformer": "4", "shape": "C2-C3-N4-C5 -79°; C5-C6-N7-H14 -20°", "energy_above_the_lowest_kj_per_mol": 6.4}

C#CC[N@]1C[C@H]1S

{"conformer": "1", "shape": "C2-C3-N4-C5 36°; C5-C6-S7-H14 38°", "energy_above_the_lowest_kj_per_mol": 0.0}
{"conformer": "2", "shape": "C2-C3-N4-C5 34°; C5-C6-S7-H14 -94°", "energy_above_the_lowest_kj_per_mol": 0.2}
{"conformer": "3", "shape": "C2-C3-N4-C5 -83°; C5-C6-S7-H14 37°", "energy_above_the_lowest_kj_per_mol": 5.2}
{"conformer": "4", "shape": "C2-C3-N4-C5 150°; C5-C6-S7-H14 -86°", "energy_above_the_lowest_kj_per_mol": 5.5}
{"conformer": "5", "shape": "C2-C3-N4-C5 -84°; C5-C6-S7-H14 -91°", "energy_above_the_lowest_kj_per_mol": 5.5}

C#CC[N@]1C[C@@H]1S

{"conformer": "1", "shape": "C2-C3-N4-C5 153°; C5-C6-S7-H14 -150°", "energy_above_the_lowest_kj_per_mol": 0.0}
{"conformer": "2", "shape": "C2-C3-N4-C5 -82°; C5-C6-S7-H14 -156°", "energy_above_the_lowest_kj_per_mol": 2.7}
{"conformer": "3", "shape": "C2-C3-N4-C5 152°; C5-C6-S7-H14 46°", "energy_above_the_lowest_kj_per_mol": 9.9}
{"conformer": "4", "shape": "C2-C3-N4-C5 -80°; C5-C6-S7-H14 14°", "energy_above_the_lowest_kj_per_mol": 10.0}

C#CC[N@]1C[C@@H]1c1ccc(C(F)(F)F)cc1

{"conformer": "1", "shape": "C2-C3-N4-C5 159°; C5-C6-C7-C8 -152°; C9-C10-C11-F12 -83°", "energy_above_the_lowest_kj_per_mol": 0.0}
{"conformer": "2", "shape": "C2-C3-N4-C5 -85°; C5-C6-C7-C8 -153°; C9-C10-C11-F12 40°", "energy_above_the_lowest_kj_per_mol": 1.6}
{"conformer": "3", "shape": "C2-C3-N4-C5 -85°; C5-C6-C7-C8 -153°; C9-C10-C11-F12 -24°", "energy_above_the_lowest_kj_per_mol": 1.7}
{"conformer": "4", "shape": "C2-C3-N4-C5 16°; C5-C6-C7-C8 37°; C9-C10-C11-F12 -31°", "energy_above_the_lowest_kj_per_mol": 3.8}

C#CC[N@]1C[C@H]1c1ccc(C)cc1

{"conformer": "1", "shape": "C2-C3-N4-C5 34°; C5-C6-C7-C8 -129°", "energy_above_the_lowest_kj_per_mol": 0.0}
{"conformer": "2", "shape": "C2-C3-N4-C5 -84°; C5-C6-C7-C8 -127°", "energy_above_the_lowest_kj_per_mol": 3.7}
{"conformer": "3", "shape": "C2-C3-N4-C5 152°; C5-C6-C7-C8 52°", "energy_above_the_lowest_kj_per_mol": 4.0}

C#CC[N@]1C[C@@H]1c1ccc(C)cc1

{"conformer": "1", "shape": "C2-C3-N4-C5 160°; C5-C6-C7-C8 -153°", "energy_above_the_lowest_kj_per_mol": 0.0}
{"conformer": "2", "shape": "C2-C3-N4-C5 -85°; C5-C6-C7-C8 27°", "energy_above_the_lowest_kj_per_mol": 0.5}
{"conformer": "3", "shape": "C2-C3-N4-C5 -83°; C5-C6-C7-C8 18°", "energy_above_the_lowest_kj_per_mol": 0.7}
{"conformer": "4", "shape": "C2-C3-N4-C5 11°; C5-C6-C7-C8 -148°", "energy_above_the_lowest_kj_per_mol": 5.1}